# Tautomeric equilibria, computed (isolated molecules, 298.15 K, machine-learned potential, ±3 kJ/mol)

tautomer A: tautomer B; ΔH (A to B) (kJ/mol); ΔG (A to B) (kJ/mol); B at equilibrium (%)
Cc1ccc(C(O)(O)CC(N)=O)cc1: Cc1ccc(C(O)(O)CC(=N)O)cc1; 59.0; 60.3; <1
Cc1ccc(C(O)(O)CC(N)=O)cc1: Cc1ccc(C(O)(O)C=C(N)O)cc1; 96.5; 97.6; <1